Geometry and vibrations, computed (gas phase, Å, at the energy minimum):

C#C[C@@H]1C[C@@H]1OCC, C7H10O

Frequencies (harmonic, cm-1): 54, 113, 144, 170, 221, 253, 339, 418, 430, 523, 608, 656, 662, 774, 791, 825, 842, 919, 1002, 1042, 1064, 1095, 1123, 1133, 1156, 1192, 1196, 1254, 1309, 1372, 1390, 1411, 1445, 1492, 1493, 1509, 1530, 2176, 3000, 3050, 3054, 3116, 3131, 3137, 3157, 3178, 3257, 3468
Zero-point energy: 398.8 kJ/mol
Entropy at 298.15 K (vibrations below 60 cm^-1 counted as 60): 382.6 J/(mol K)
Rotational constants (GHz): 2.838, 1.621, 1.152

18
C#C[C@@H]1C[C@@H]1OCC
H -0.5316 2.1451 -0.6722
H 0.4555 1.3416 0.5629
H 2.4257 -1.4295 2.2981
C -1.4903 -1.7818 -0.1581
H -1.7976 -0.8903 1.8598
H -0.7260 -2.3741 -0.6364
H 1.2875 1.7579 -2.3515
H -2.4909 -2.1837 -0.1787
H 2.2643 0.9818 -1.0996
H -2.1763 0.3246 -0.2666
C 0.2488 1.3937 -0.5090
O -0.2168 0.1269 -0.9602
C -1.0520 -1.0303 1.0906
C -1.3003 -0.3155 -0.2288
C 0.2955 -1.1891 1.5599
H 1.8781 2.7041 -0.9789
C 1.4294 -1.3121 1.9528
C 1.4969 1.7307 -1.2841

C#C[C@@H]1C[C@H]1OCC, C7H10O

Frequencies (harmonic, cm-1): 68, 89, 119, 168, 228, 248, 341, 419, 456, 504, 523, 608, 663, 808, 820, 828, 894, 938, 970, 1050, 1079, 1089, 1108, 1137, 1158, 1191, 1214, 1244, 1306, 1328, 1394, 1417, 1445, 1493, 1497, 1509, 1534, 2173, 3001, 3038, 3051, 3126, 3132, 3136, 3159, 3179, 3259, 3465
Zero-point energy: 398.4 kJ/mol
Entropy at 298.15 K (vibrations below 60 cm^-1 counted as 60): 386.4 J/(mol K)
Rotational constants (GHz): 4.653, 1.029, 0.897

18
C#C[C@@H]1C[C@H]1OCC
H 0.4051 0.9213 -1.5085
H -2.2556 -2.0767 -1.1635
H -1.4608 -3.4522 -0.3867
O -1.1091 -0.2217 0.3070
C -0.2991 2.0746 0.2433
C 0.7172 1.2414 -0.5246
H 0.4582 0.4367 1.5304
C -0.6256 -1.5459 0.1240
H -2.5432 -2.4107 0.5468
H 0.1338 -1.5493 -0.6641
H -1.2176 2.2997 -0.2756
C -0.0873 0.6587 0.6188
C 2.1196 1.4939 -0.3495
H 4.3282 1.8960 -0.0285
H 0.0850 2.8419 0.8963
C -1.7939 -2.4258 -0.2418
C 3.2938 1.7074 -0.1718
H -0.1485 -1.8894 1.0480

O/N=C/c1cnsc1, C4H4N2OS

Frequencies (harmonic, cm-1): 85, 142, 153, 356, 380, 409, 428, 502, 643, 666, 774, 799, 804, 874, 920, 956, 983, 1010, 1162, 1254, 1283, 1385, 1407, 1453, 1574, 1680, 3130, 3220, 3242, 3844
Zero-point energy: 212.4 kJ/mol
Entropy at 298.15 K (vibrations below 60 cm^-1 counted as 60): 355.9 J/(mol K)
Rotational constants (GHz): 7.041, 0.861, 0.767

12
O/N=C/c1cnsc1
H 1.0044 -1.5866 1.0138
N 1.6194 0.7873 -0.2746
C -1.8533 -0.2743 -0.0376
S -2.4350 -1.6792 0.7129
H -2.5000 0.4424 -0.5169
C -0.0316 -1.3817 0.7887
H -0.1015 1.6614 -0.9815
C 0.3539 0.8326 -0.4460
O 2.2274 1.9014 -0.8562
C -0.4854 -0.2319 0.0793
H 3.1568 1.7589 -0.6647
N -0.9551 -2.2303 1.1827

O/N=C\c1cnsc1, C4H4N2OS

Frequencies (harmonic, cm-1): 70, 181, 194, 315, 429, 485, 510, 554, 662, 691, 779, 822, 831, 895, 900, 922, 937, 1009, 1154, 1244, 1331, 1346, 1407, 1424, 1560, 1693, 3180, 3193, 3288, 3839
Zero-point energy: 214.4 kJ/mol
Entropy at 298.15 K (vibrations below 60 cm^-1 counted as 60): 350.8 J/(mol K)
Rotational constants (GHz): 4.619, 1.146, 0.918

12
O/N=C\c1cnsc1
H 2.0789 2.2479 1.1988
N 0.4245 1.4758 1.5182
O 1.5810 1.5683 0.7392
H -1.2950 0.5224 1.6584
H -2.2525 -1.2839 0.1343
S 0.2906 -1.5538 -2.1718
C 0.7200 -0.3808 -1.0314
N -1.1674 -1.9208 -1.5027
C -0.3950 0.6026 1.0623
C -0.2930 -0.2650 -0.1012
C -1.3382 -1.1746 -0.4337
H 1.6461 0.1620 -1.0705